## Electron affinities of radicals, calculated (gas phase, 298.15 K, machine-learned potential, ±0.02 eV)

| radical | anion | electron affinity (eV) |
| --- | --- | --- |
| N#C[CH]C=CN | N#C[CH-]C=CN | 1.282 |
| NC(=O)[CH]OCCO | NC(=O)[CH-]OCCO | 1.693 |
| N#CCC=C[NH] | N#CCC=C[NH-] | 1.736 |
| O=C1[CH]C(c2ccccc2)CO1 | O=C1[CH-]C(c2ccccc2)CO1 | 2.016 |
| [O]Cc1c[nH]c2cc([N+](=O)[O-])ccc12 | O=[N+]([O-])c1ccc2c(C[O-])c[nH]c2c1 | 2.444 |
| CC(C)(C)c1ccc2nc([O])[nH]c2c1 | CC(C)(C)c1ccc2nc([O-])[nH]c2c1 | 2.640 |
| C=CC(C)[N]C=C[N+](=O)[O-] | C=CC(C)[N-]C=C[N+](=O)[O-] | 2.883 |
| CC(C)(C)c1ccc2c(c1)[N]C(O)=N2 | CC(C)(C)c1ccc2nc(O)[n-]c2c1 | 2.933 |
| O=[N+]([O-])c1ccc2c(c1)[N]C=C2CO | O=[N+]([O-])c1ccc2c(CO)c[n-]c2c1 | 3.351 |
| [NH]C(=O)COCCO | [NH-]C(=O)COCCO | 3.458 |
| [O]C(=O)CC1C=N1 | O=C([O-])CC1C=N1 | 3.630 |